# Conformers (computed, isolated molecules, atoms numbered as in the SMILES, hydrogens last, ±0.1 kcal/mol)

## C1CC[C@H]2NSC[C@H]2OC1

conformer: shape, ΔE (kcal/mol)
- 1: differs in other angles, 0.00
- 2: differs in other angles, 1.62
- 3: differs in other angles, 2.05
- 4: differs in other angles, 5.31
- 5: differs in other angles, 5.47

## C1CC[C@H]2[C@@H](CC1)O[C@H]2C[C@@H]1CCCSCC1

- 1: O8-C9-C10-C11 -68°; C9-C10-C11-C12 -162°, 0.00
- 2: O8-C9-C10-C11 -56°; C9-C10-C11-C12 -56°, 0.39
- 3: O8-C9-C10-C11 -65°; C9-C10-C11-C12 79°, 0.51
- 4: O8-C9-C10-C11 -157°; C9-C10-C11-C12 -61°, 0.69
- 5: O8-C9-C10-C11 -176°; C9-C10-C11-C12 -155°, 0.75